Heats of reaction (computed, gas phase, 298.15 K, ±0.9 kcal/mol):

{"reaction": "Cc1ccc(CC(=O)c2cccs2)cc1 + CO -> COC(O)(Cc1ccc(C)cc1)c1cccs1", "type": "addition of methanol to the carbonyl group", "delta_h_kcal_per_mol": -7.6}
{"reaction": "Cc1ccc(CC(=O)c2cccs2)cc1 + C#N -> Cc1ccc(CC(O)(C#N)c2cccs2)cc1", "type": "addition of hydrogen cyanide to the carbonyl group", "delta_h_kcal_per_mol": -8.0}